**Bonds broken and formed, calculated (isolated molecules, 298.15 K, bond dissociation enthalpies in kJ/mol, ±3 kJ/mol)**

CS(=O)(=O)COC(=O)NCCl + chloromethane, CCl -> dimethyl sulfone, CS(C)(=O)=O + O=C(NCCl)OCCl
Broken: S-C in CS(=O)(=O)COC(=O)NCCl 284, C-Cl in chloromethane, CCl 350
Formed: S-C in dimethyl sulfone, CS(C)(=O)=O 302, C-Cl in O=C(NCCl)OCCl 347
ΔH = 634 - 649 = -15 kJ/mol

COC(=O)c1nc(OC2CSSC2(N)NC(C)=O)n(C#N)n1 + chlorine, ClCl -> hydrogen chloride, Cl + COC(=O)c1nc(OC2(Cl)CSSC2(N)NC(C)=O)n(C#N)n1
Broken: H-C in COC(=O)c1nc(OC2CSSC2(N)NC(C)=O)n(C#N)n1 419, Cl-Cl in chlorine, ClCl 242
Formed: H-Cl in hydrogen chloride, Cl 431, C-Cl in COC(=O)c1nc(OC2(Cl)CSSC2(N)NC(C)=O)n(C#N)n1 337
ΔH = 661 - 768 = -107 kJ/mol